Calculated deprotonation enthalpies (gas phase, 298.15 K, ±0.03 eV):

COC1CC(CC(=O)c2cnc(F)cc2CCO)C(CC2CC2)C1

{"ion_formed": "COC1CC([CH-]C(=O)c2cnc(F)cc2CCO)C(CC2CC2)C1", "atom": "C", "deprotonation_enthalpy_ev": 14.761}
{"ion_formed": "COC1CC(CC(=O)c2cnc(F)cc2CC[O-])C(CC2CC2)C1", "atom": "O", "deprotonation_enthalpy_ev": 15.621}

COC1CC(CN)CCC(CO)(OC)C1

{"ion_formed": "COC1CC(CN)CCC(C[O-])(OC)C1", "atom": "O", "deprotonation_enthalpy_ev": 15.966}
{"ion_formed": "COC1CC(C[NH-])CCC(CO)(OC)C1", "atom": "N", "deprotonation_enthalpy_ev": 16.856}

COC1CC(N)CCN1

{"ion_formed": "COC1CC(N)CC[N-]1", "atom": "N", "deprotonation_enthalpy_ev": 16.517}
{"ion_formed": "COC1CC([NH-])CCN1", "atom": "N", "deprotonation_enthalpy_ev": 17.029}

COC1CC(NN)CO1

{"ion_formed": "COC1CC([N-]N)CO1", "atom": "N", "deprotonation_enthalpy_ev": 16.749}
{"ion_formed": "COC1CC(N[NH-])CO1", "atom": "N", "deprotonation_enthalpy_ev": 16.853}

COC1CC(O)(NC(=O)c2nnc[nH]2)CC1NCc1ccnnn1

{"ion_formed": "COC1CC(O)(NC(=O)c2nnc[n-]2)CC1NCc1ccnnn1", "atom": "N", "deprotonation_enthalpy_ev": 14.245}
{"ion_formed": "COC1CC(O)([N-]C(=O)c2nnc[nH]2)CC1NCc1ccnnn1", "atom": "N", "deprotonation_enthalpy_ev": 14.667}
{"ion_formed": "COC1CC([O-])(NC(=O)c2nnc[nH]2)CC1NCc1ccnnn1", "atom": "O", "deprotonation_enthalpy_ev": 15.268}
{"ion_formed": "COC1CC(O)(NC(=O)c2nnc[nH]2)CC1[N-]Cc1ccnnn1", "atom": "N", "deprotonation_enthalpy_ev": 16.062}

COC1CC(O)([N+](=O)[O-])c2nnc(N(C)c3cnn[nH]3)nc2O1

{"ion_formed": "COC1CC([O-])([N+](=O)[O-])c2nnc(N(C)c3cnn[nH]3)nc2O1", "atom": "O", "deprotonation_enthalpy_ev": 14.246}

COC1CC(O)CCC([Si](C)(C)C[N+](=O)[O-])C1

{"ion_formed": "COC1CC(O)CCC([Si](C)(C)[CH-][N+](=O)[O-])C1", "atom": "C", "deprotonation_enthalpy_ev": 14.884}
{"ion_formed": "COC1CC([O-])CCC([Si](C)(C)C[N+](=O)[O-])C1", "atom": "O", "deprotonation_enthalpy_ev": 15.734}

COC1CC(S)C(C(C)(C)CNO)C1

{"ion_formed": "COC1CC([S-])C(C(C)(C)CNO)C1", "atom": "S", "deprotonation_enthalpy_ev": 14.880}
{"ion_formed": "COC1CC(S)C(C(C)(C)CN[O-])C1", "atom": "O", "deprotonation_enthalpy_ev": 15.939}
{"ion_formed": "COC1CC(S)C(C(C)(C)C[N-]O)C1", "atom": "N", "deprotonation_enthalpy_ev": 16.319}